## Reaction thermochemistry, calculated (gas phase, 298.15 K, ±3 kJ/mol)

reaction	type	reaction enthalpy (kJ/mol)	Gibbs energy of reaction (kJ/mol)	log10 K
COC(=O)CCc1cccc(C)c1 + ClCl ⇌ COC(=O)CCc1ccc(Cl)c(C)c1 + Cl	chlorination of the aromatic ring	-127	-123	21.5
COC(=O)CCc1cccc(C)c1 + C ⇌ CCC(=O)OC + Cc1cccc(C)c1	exchange of groups with methane	13	-3	0.5
COC(=O)CCc1cccc(C)c1 + O[N+](=O)[O-] ⇌ COC(=O)CCc1cc(C)ccc1[N+](=O)[O-] + O	nitration of the aromatic ring with nitric acid	-124	-116	20.4
COC(=O)CCc1cccc(C)c1 + ClCl ⇌ COC(=O)C(Cl)Cc1cccc(C)c1 + Cl	chlorination of a saturated carbon	-113	-111	19.4
COC(=O)CCc1cccc(C)c1 + ClCl ⇌ COC(=O)CCc1cc(C)cc(Cl)c1 + Cl	chlorination of the aromatic ring	-125	-123	21.5
COC(=O)CCc1cccc(C)c1 + ClCl ⇌ COC(=O)CC(Cl)c1cccc(C)c1 + Cl	chlorination of a saturated carbon	-122	-119	20.9
COC(=O)CCc1cccc(C)c1 + O ⇌ CO + Cc1cccc(CCC(=O)O)c1	hydrolysis of the C(=O)-O bond	21	15	-2.6
COC(=O)CCc1cccc(C)c1 + O[N+](=O)[O-] ⇌ COC(=O)CCc1cc(C)cc([N+](=O)[O-])c1 + O	nitration of the aromatic ring with nitric acid	-132	-125	22.0